Bonds broken and formed (computed, gas phase, 298.15 K, bond dissociation enthalpies in kJ/mol, ±2 kJ/mol)

COc1cnc(N(C)C)cn1 + O (water) → CN(C)c1cnc(O)cn1 + CO (methanol); broken C-O in COc1cnc(N(C)C)cn1 430.1, O-H in O (water) 496.4; formed C-O in CN(C)c1cnc(O)cn1 473.1, O-H in CO (methanol) 438.1; ΔH 926.5 - 911.2 = 15.3 kJ/mol

CCCC(N)CCO + N (ammonia) → NO (hydroxylamine) + CCCC(N)CC; broken O-C in CCCC(N)CCO 399.2, N-H in N (ammonia) 448.6; formed O-N in NO (hydroxylamine) 265.9, C-H in CCCC(N)CC 423.7; ΔH 847.8 - 689.6 = 158.2 kJ/mol